Conformers of C=C[C@H](OC/C=C\Cc1ccccc1)C(C)=O, computed (isolated molecules, atoms numbered as in the SMILES, hydrogens last, ±0.004 eV)

conformer,shape,relative energy (eV)
1,C1-C2-C3-O4 3°; C2-C3-O4-C5 164°; C3-O4-C5-C6 -73°; O4-C5-C6-C7 118°; C6-C7-C8-C9 -132°,0.000
2,C1-C2-C3-O4 3°; C2-C3-O4-C5 165°; C3-O4-C5-C6 -172°; O4-C5-C6-C7 -100°; C6-C7-C8-C9 107°,0.035
3,C1-C2-C3-O4 3°; C2-C3-O4-C5 156°; C3-O4-C5-C6 83°; O4-C5-C6-C7 -110°; C6-C7-C8-C9 -20°,0.096
4,C1-C2-C3-O4 -138°; C2-C3-O4-C5 162°; C3-O4-C5-C6 77°; O4-C5-C6-C7 -108°; C6-C7-C8-C9 -125°,0.101
5,C1-C2-C3-O4 -131°; C2-C3-O4-C5 170°; C3-O4-C5-C6 180°; O4-C5-C6-C7 -92°; C6-C7-C8-C9 114°,0.109